Conformers (computed, isolated molecules, atoms numbered as in the SMILES, hydrogens last, from a machine-learned potential, ±0.4 kJ/mol)

**CN(Cc1ncccn1)B(O)O**

{"conformer": "1", "shape": "C1-N2-C3-C4 -96°; N2-C3-C4-N5 99°; C1-N2-B10-O11 -12°; N2-B10-O11-H21 176°; N2-B10-O12-H22 -22°; hydrogen bond O12-H···N9 2.03 Å", "energy_above_the_lowest_kj_per_mol": 0.00}
{"conformer": "2", "shape": "C1-N2-C3-C4 74°; N2-C3-C4-N5 -169°; C1-N2-B10-O11 8°; N2-B10-O11-H21 -7°; N2-B10-O12-H22 -180°", "energy_above_the_lowest_kj_per_mol": 12.83}
{"conformer": "3", "shape": "C1-N2-C3-C4 -73°; N2-C3-C4-N5 -18°; C1-N2-B10-O11 174°; N2-B10-O11-H21 178°; N2-B10-O12-H22 -179°", "energy_above_the_lowest_kj_per_mol": 18.46}

**CN(Cc1ncnc2c1CCS2)c1nn[nH]c1NN**

{"conformer": "1", "shape": "C1-N2-C3-C4 180°; N2-C3-C4-N5 76°; C1-N2-C13-N14 -52°; N16-C17-N18-N19 -31°; C17-N18-N19-H32 151°", "energy_above_the_lowest_kj_per_mol": 0.00}
{"conformer": "2", "shape": "C1-N2-C3-C4 -170°; N2-C3-C4-N5 -109°; C1-N2-C13-N14 -47°; N16-C17-N18-N19 -38°; C17-N18-N19-H32 152°", "energy_above_the_lowest_kj_per_mol": 15.65}
{"conformer": "3", "shape": "C1-N2-C3-C4 -91°; N2-C3-C4-N5 -71°; C1-N2-C13-N14 -12°; N16-C17-N18-N19 32°; C17-N18-N19-H32 92°; hydrogen bond N18-H···N5 2.19 Å", "energy_above_the_lowest_kj_per_mol": 17.15}
{"conformer": "4", "shape": "C1-N2-C3-C4 -78°; N2-C3-C4-N5 68°; C1-N2-C13-N14 177°; N16-C17-N18-N19 -27°; C17-N18-N19-H32 151°", "energy_above_the_lowest_kj_per_mol": 23.51}
{"conformer": "5", "shape": "C1-N2-C3-C4 -69°; N2-C3-C4-N5 119°; C1-N2-C13-N14 -57°; N16-C17-N18-N19 33°; C17-N18-N19-H32 90°", "energy_above_the_lowest_kj_per_mol": 24.15}

**CN(Cc1nn[nH]n1)C(=O)[C@H](Cl)N/C=N/O**

{"conformer": "1", "shape": "C1-N2-C3-C4 -66°; N2-C3-C4-N5 156°; C1-N2-C9-O10 176°; N2-C9-C11-Cl12 -79°; C9-C11-N13-C14 -172°", "energy_above_the_lowest_kj_per_mol": 0.00}
{"conformer": "2", "shape": "C1-N2-C3-C4 86°; N2-C3-C4-N5 -84°; C1-N2-C9-O10 3°; N2-C9-C11-Cl12 -80°; C9-C11-N13-C14 -177°", "energy_above_the_lowest_kj_per_mol": 1.80}
{"conformer": "3", "shape": "C1-N2-C3-C4 -67°; N2-C3-C4-N5 -57°; C1-N2-C9-O10 -172°; N2-C9-C11-Cl12 -77°; C9-C11-N13-C14 -172°", "energy_above_the_lowest_kj_per_mol": 2.06}
{"conformer": "4", "shape": "C1-N2-C3-C4 -72°; N2-C3-C4-N5 -108°; C1-N2-C9-O10 178°; N2-C9-C11-Cl12 -80°; C9-C11-N13-C14 -173°", "energy_above_the_lowest_kj_per_mol": 4.59}
{"conformer": "5", "shape": "C1-N2-C3-C4 -75°; N2-C3-C4-N5 66°; C1-N2-C9-O10 177°; N2-C9-C11-Cl12 -79°; C9-C11-N13-C14 -179°", "energy_above_the_lowest_kj_per_mol": 7.08}